Bonds broken and formed (calculated, gas phase, 298.15 K, bond dissociation enthalpies in kcal/mol, ±0.5 kcal/mol)

CC#CCC(C)(C)C + S (hydrogen sulfide) -> CS (methanethiol) + C#CCC(C)(C)C: ΔH 8.5 kcal/mol
  broken: C-C in CC#CCC(C)(C)C 125.1, S-H in S (hydrogen sulfide) 90.9
  formed: C-S in CS (methanethiol) 74.4, C-H in C#CCC(C)(C)C 133.1